Distorted molecules: calculated positions (Å) and forces (meV/Å, ±9); atoms in the order of the SMILES, hydrogens last

**CO/C(CCF)=N\CS**

Energy above the relaxed shape: 3696 meV

C1: at (1.391, 1.568, -0.887); force (6199, 672, -2490)
O2: at (0.904, 1.060, 0.235); force (-2791, -1527, 2385)
C3: at (-0.252, 0.021, 0.146); force (9028, 6230, -12798)
C4: at (-0.383, -0.440, -1.269); force (-870, 547, -1936)
C5: at (-1.442, -1.522, -1.273); force (-3876, 4386, 2855)
F6: at (-1.831, -1.901, -2.442); force (-759, -754, -4598)
N7: at (-0.680, -0.409, 1.075); force (-5238, -5464, 13637)
C8: at (-0.302, 0.046, 2.445); force (-1245, 2385, 48)
S9: at (1.290, -0.705, 3.178); force (-2374, 294, -406)
H10: at (2.315, 2.381, -0.634); force (-2292, -2198, -279)
H11: at (1.970, 0.722, -1.534); force (-1267, 1953, 1097)
H12: at (0.801, 2.159, -1.544); force (-1241, 204, -438)
H13: at (0.544, -0.876, -1.785); force (-991, 904, 1220)
H14: at (-0.724, 0.464, -1.908); force (493, -1574, 844)
H15: at (-1.168, -2.366, -0.814); force (1463, -2851, 2506)
H16: at (-2.507, -1.139, -0.719); force (3039, -707, -976)
H17: at (-0.233, 1.270, 2.344); force (199, -3153, 653)
H18: at (-1.206, -0.184, 3.105); force (1671, 123, -679)
H19: at (1.994, 0.010, 2.351); force (850, 531, -646)

**C/N=C(\Cc1ccc(F)cc1)C1CC1**

Energy above the relaxed shape: 10889 meV

C1: at (2.459, 1.203, 1.383); force (1321, 684, 16248)
N2: at (1.167, 0.874, 1.729); force (-2259, 139, 4698)
C3: at (0.550, -0.095, 1.300); force (-2071, -1795, -5594)
C4: at (1.029, -0.649, -0.110); force (-42, -6298, 2352)
C5: at (0.172, -0.415, -1.360); force (1652, 927, 2171)
C6: at (-0.135, 0.981, -1.446); force (471, -7425, -1067)
C7: at (-0.902, 1.226, -2.485); force (-4460, 5704, -6929)
C8: at (-1.205, 0.441, -3.611); force (2531, -8636, 3717)
F9: at (-1.967, 0.352, -4.671); force (-1334, 3051, -1128)
C10: at (-0.837, -1.145, -3.418); force (3124, 13554, 10053)
C11: at (-0.160, -1.469, -2.296); force (2822, 38, 1168)
C12: at (-1.001, -0.673, 1.702); force (11980, -6780, -8654)
C13: at (-0.880, -0.704, 3.123); force (-4443, -5543, 4295)
C14: at (-1.605, 0.236, 2.308); force (-9180, 12179, 5968)
H15: at (2.750, 2.184, 1.921); force (-302, -1546, -718)
H16: at (2.439, 1.366, 0.561); force (456, 3744, -17994)
H17: at (3.217, 0.513, 1.583); force (841, -1390, 632)
H18: at (1.005, -1.897, 0.203); force (-335, 2713, -1203)
H19: at (2.125, -0.669, -0.183); force (-305, 975, -549)
H20: at (0.054, 1.556, -0.656); force (739, 2589, 2617)
H21: at (-1.249, 2.301, -2.684); force (348, -1238, 636)
H22: at (-1.055, -1.708, -4.043); force (-3597, -9010, -10427)
H23: at (0.484, -2.443, -2.223); force (-1861, 1580, 251)
H24: at (-1.286, -1.482, 0.984); force (46, 924, 1018)
H25: at (-1.561, -1.625, 3.587); force (1333, 2512, -1082)
H26: at (-0.188, -0.522, 3.890); force (1688, 756, -280)
H27: at (-2.731, 0.215, 2.263); force (1109, -6, 547)
H28: at (-1.284, 1.371, 2.418); force (-275, -2406, -749)